Conformers, calculated (isolated molecules, atoms numbered as in the SMILES, hydrogens last, machine-learned potential, ±0.1 kcal/mol):

**C#CCOC(=O)/C=C/CC(C)=O**

| conformer | shape | relative energy (kcal/mol) |
| --- | --- | --- |
| 1 | C2-C3-O4-C5 -177°; C3-O4-C5-O6 -1°; O4-C5-C7-C8 -176°; C7-C8-C9-C10 -125°; C8-C9-C10-C11 -180° | 0.00 |
| 2 | C2-C3-O4-C5 180°; C3-O4-C5-O6 0°; O4-C5-C7-C8 180°; C7-C8-C9-C10 -116°; C8-C9-C10-C11 88° | 0.08 |
| 3 | C2-C3-O4-C5 179°; C3-O4-C5-O6 -1°; O4-C5-C7-C8 -2°; C7-C8-C9-C10 129°; C8-C9-C10-C11 -169° | 0.17 |
| 4 | C2-C3-O4-C5 -81°; C3-O4-C5-O6 -2°; O4-C5-C7-C8 -1°; C7-C8-C9-C10 -130°; C8-C9-C10-C11 174° | 0.36 |
| 5 | C2-C3-O4-C5 180°; C3-O4-C5-O6 1°; O4-C5-C7-C8 1°; C7-C8-C9-C10 115°; C8-C9-C10-C11 -87° | 0.38 |

**C#CCOC(=O)/C=C\CC(C)=O**

| conformer | shape | relative energy (kcal/mol) |
| --- | --- | --- |
| 1 | C2-C3-O4-C5 179°; C3-O4-C5-O6 0°; O4-C5-C7-C8 179°; C7-C8-C9-C10 -178°; C8-C9-C10-C11 176° | 0.00 |
| 2 | C2-C3-O4-C5 83°; C3-O4-C5-O6 2°; O4-C5-C7-C8 179°; C7-C8-C9-C10 -177°; C8-C9-C10-C11 -179° | 0.09 |
| 3 | C2-C3-O4-C5 -80°; C3-O4-C5-O6 -1°; O4-C5-C7-C8 -176°; C7-C8-C9-C10 -72°; C8-C9-C10-C11 157° | 0.33 |
| 4 | C2-C3-O4-C5 -80°; C3-O4-C5-O6 -3°; O4-C5-C7-C8 171°; C7-C8-C9-C10 104°; C8-C9-C10-C11 -91° | 0.56 |
| 5 | C2-C3-O4-C5 180°; C3-O4-C5-O6 0°; O4-C5-C7-C8 169°; C7-C8-C9-C10 106°; C8-C9-C10-C11 -89° | 0.59 |